Reaction enthalpies from bond strengths (calculated, isolated molecules, 298.15 K, bond dissociation enthalpies in kcal/mol, ±0.5 kcal/mol)

FCC=NCC(F)F + N -> NC(F)F + CN=CCF
Broken: C-C in FCC=NCC(F)F 83.0, N-H in N 107.2
Formed: C-N in NC(F)F 100.1, C-H in CN=CCF 88.8
ΔH = 190.2 - 188.9 = 1.3 kcal/mol